Enthalpies of isomers of C14H14F3N3O2 (computed, isolated molecules, 298.15 K, from a machine-learned potential, ±4 kJ/mol)

| isomer | enthalpy above the lowest of these (kJ/mol) |
| --- | --- |
| NNc1cc2cc(NC(F)(F)F)cc(C=O)c2cc1CCO | 0.0 |
| C[C@H](c1ccccc1)[C@H](OCc1cnncn1)OC(F)(F)F | 68.3 |
| CNC#C[C@]1(C(F)(F)F)CN[C@@H]1NC(=O)c1ccccc1O | 127.7 |
| CC(C)(C/N=C/c1cccnc1)c1nocc1OC(F)(F)F | 145.6 |